**Reaction enthalpies from bond strengths, computed (isolated molecules, 298.15 K, bond dissociation enthalpies in kcal/mol, ±0.6 kcal/mol)**

CN(C)c1csc(S(C)(=O)=O)n1 + C → CN(C)C + CS(=O)(=O)c1nccs1; broken N-C in CN(C)c1csc(S(C)(=O)=O)n1 101.5, C-H in C 104.7; formed N-C in CN(C)C 78.8, C-H in CS(=O)(=O)c1nccs1 114.3; ΔH 206.2 - 193.1 = 13.1 kcal/mol